## Vibrations of C=C/C=C(/CN)C(=O)CC, C8H13NO, calculated (isolated molecules, harmonic)

Harmonic vibrations (cm^-1): 41, 79, 101, 124, 154, 180, 216, 230, 266, 279, 324, 343, 408, 460, 554, 576, 653, 679, 750, 824, 846, 925, 941, 951, 999, 1007, 1030, 1041, 1078, 1096, 1133, 1165, 1182, 1249, 1290, 1301, 1318, 1363, 1398, 1419, 1421, 1462, 1469, 1500, 1508, 1517, 1633, 1657, 1683, 1743, 3006, 3029, 3054, 3062, 3082, 3124, 3131, 3137, 3144, 3216, 3244, 3503, 3593
Zero-point energy: 124.2 kcal/mol
Entropy at 298.15 K (vibrations below 60 cm^-1 counted as 60): 441.6 J/(mol K)
Rotational constants (GHz): 1.645, 0.901, 0.636